**Tautomeric equilibria, calculated (isolated molecules, 298.15 K, ±1.7 kJ/mol)**

tautomer A	tautomer B	ΔH (A to B) (kJ/mol)	ΔG (A to B) (kJ/mol)	B at equilibrium (%)
CC(O)=NCC(N)CO	CC(=O)NCC(N)CO	-58.3	-59.9	>99
C=C(O)NCC(N)CO	CC(=O)NCC(N)CO	-117.0	-115.4	>99
C=C(O)OCC(C)CO	CC(=O)OCC(C)CO	-118.9	-117.8	>99
C=C(O)OCCCO	CC(=O)OCCCO	-118.4	-115.2	>99